## Isomers (computed, gas phase, 298.15 K)

### C11H12N4O2 (±0.7 kcal/mol)

isomer: enthalpy above the lowest of these (kcal/mol)
- c1ncc(Oc2nc3c(o2)CCCCC3)nn1: 65.5
- c1cc2nccnc2c(O[C@@H]2CCNCO2)n1: 39.4
- COc1ccccc1C(=O)Nc1c[nH]nc1N: 32.7
- CN(C)c1onnc1NC(=O)c1ccccc1: 64.6
- O=C(N[C@@H]1CCCc2occc21)n1cncn1: 25.7
- O=C(Oc1ccc2nn[nH]c2c1)[C@@H]1CCCN1: 45.9
- CC(C)(C)c1ncc2c([N+](=O)[O-])cncc2n1: 85.6
- CN(C)c1ccc(NC(=O)c2cnon2)cc1: 77.6
- N#Cc1cnc(C(=O)OC2CCCCC2)nn1: 58.2
- NC(=O)c1cc(CCO)cc2nc(N)cnc12: 0.0
- O=C(Nc1cccc2conc12)N[C@@H]1CCN1: 63.8
- COc1ccnnc1NC(=O)c1cc[nH]c1C: 48.3

### C14H15F4NO2S (±0.3 kcal/mol)

- COC(=O)[C@@H](C[C@H]1CS[C@@H](C(F)(F)F)C1)c1cnccc1F: 0.9
- COC(=O)[C@@H](C[C@@H]1CS[C@@H](C(F)(F)F)C1)c1cnccc1F: 0.0
- COC(=O)[C@@H](C[C@H]1CS[C@H](C(F)(F)F)C1)c1cnccc1F: 0.4
- COC(=O)[C@@H](C[C@@H]1CS[C@H](C(F)(F)F)C1)c1cnccc1F: 0.6

### C17H28N4O2 (±1 kcal/mol)

- CCOc1cc(N)c(NN)c([C@@H](O)[C@@]2(N)CC[C@H]3CC[C@H]3C2)c1: 14.4
- C[C@@H](CCC[C@@H]1C[C@H]1C(C)(C)C)COc1nnoc1C#CNN: 105.8
- CCO[C@@]12CNC[C@H]1CC[C@H](N(C)c1cc(C(C)=O)n(C)c1)N2: 0.0

### C6H8ClNO (±0.4 kcal/mol)

- CC(=O)N[C@@H]1C=C(Cl)C1: 12.5
- N#C[C@@H]1CCC[C@@H](Cl)O1: 0.0

### C7H12O3Si (±0.2 kcal/mol)

- CC(=O)CCC(=O)/C=C(/O)[SiH3]: 3.7
- CC(=O)CCC(=O)/C=C(\O)[SiH3]: 0.0

### C10H13ClF3N3O (±0.3 kcal/mol)

- CC[C@@H]1Cc2nc[nH]c2C[C@](Cl)(OC(F)(F)F)N1: 0.0
- CC[C@@H]1Cc2nc[nH]c2C[C@@](Cl)(OC(F)(F)F)N1: 0.1

### C11H13ClF2N4O2S2 (±0.3 kcal/mol)

- CC(=O)n1nc(S[C@@H]2C[C@@](C(N)=O)(C(F)F)CCS2)nc1Cl: 2.1
- CC(=O)n1nc(S[C@@H]2C[C@](C(N)=O)(C(F)F)CCS2)nc1Cl: 0.0

### C12H14O2 (±0.2 kcal/mol)

- CC(=O)C/C(C)=C/Oc1ccccc1: 1.0
- CC(=O)C/C(C)=C\Oc1ccccc1: 0.0